Acidities, calculated (gas phase, 298.15 K, ±1.8 kJ/mol):

N#CCCN=O:

ion formed	atom	deprotonation enthalpy (kJ/mol)
N#C[CH-]CN=O	C	1491

NC(=O)CCN=O:

ion formed	atom	deprotonation enthalpy (kJ/mol)
[NH-]C(=O)CCN=O	N	1478
NC(=O)[CH-]CN=O	C	1511